Reaction enthalpies from bond strengths, calculated (gas phase, 298.15 K, bond dissociation enthalpies in kJ/mol, ±2 kJ/mol)

COc1cn[nH]c1 + C → COC + c1cn[nH]c1; broken O-C in COc1cn[nH]c1 435, C-H in C 438; formed O-C in COC 349, C-H in c1cn[nH]c1 505; ΔH 873 - 854 = 19 kJ/mol

CN(C)CCCc1ccc([N+](=O)[O-])cc1 + OO → O=[N+]([O-])c1ccc(CO)cc1 + CN(C)CCO; broken C-C in CN(C)CCCc1ccc([N+](=O)[O-])cc1 328, O-O in OO 210; formed C-O in O=[N+]([O-])c1ccc(CO)cc1 336, C-O in CN(C)CCO 402; ΔH 538 - 738 = -200 kJ/mol

NCN1CCN(CO)CC1 + N → NCN1CCN(CN)CC1 + O; broken C-O in NCN1CCN(CO)CC1 379, N-H in N 449; formed C-N in NCN1CCN(CN)CC1 338, O-H in O 496; ΔH 828 - 834 = -6 kJ/mol

Nc1c[nH]c(NO)c1 + [H][H] → NO + Nc1cc[nH]c1; broken N-C in Nc1c[nH]c(NO)c1 377, H-H in [H][H] 435; formed N-H in NO 355, C-H in Nc1cc[nH]c1 500; ΔH 812 - 855 = -43 kJ/mol